Computed conformers (isolated molecules, atoms numbered as in the SMILES, hydrogens last, machine-learned potential, ±0.004 eV)

**C1CC[C@]23CCCS[C@@H]2CCC[C@@H]3C1**

| conformer | shape | relative energy (eV) |
| --- | --- | --- |
| 1 | C5 on C4 axial; C9 on C4 equatorial; C12 on C13 axial; C3 on C4 axial; C13 on C4 equatorial; C10 on C9 equatorial; C3 on C4 axial; C5 on C4 equatorial; S8 on C9 equatorial; C14 on C13 equatorial | 0.000 |
| 2 | differs in other angles | 0.197 |
| 3 | differs in other angles | 0.271 |

**C1CC[C@]23CCCS[C@H]2CO[C@H]3C1**

| conformer | shape | relative energy (eV) |
| --- | --- | --- |
| 1 | C5 on C4 axial; C9 on C4 equatorial; O11 on C12 equatorial; C3 on C4 axial; C12 on C4 equatorial; C10 on C9 axial | 0.000 |
| 2 | differs in other angles | 0.192 |
| 3 | differs in other angles | 0.192 |

**C1CC[C@]23CCCS[C@H]2CO[C@@H]3C1**

| conformer | shape | relative energy (eV) |
| --- | --- | --- |
| 1 | C5 on C4 equatorial; C9 on C4 axial; O11 on C12 equatorial; C3 on C4 axial; C12 on C4 equatorial; C10 on C9 axial | 0.000 |
| 2 | differs in other angles | 0.107 |
| 3 | differs in other angles | 0.140 |
| 4 | differs in other angles | 0.288 |
| 5 | differs in other angles | 0.319 |

**C1CC[C@]23CCCS[C@H]2SCN[C@H]3C1**

| conformer | shape | relative energy (eV) |
| --- | --- | --- |
| 1 | C5 on C4 axial; C9 on C4 equatorial; N12 on C13 equatorial; C3 on C4 axial; C13 on C4 equatorial; S10 on C9 axial; C3 on C4 equatorial; C5 on C4 axial; S8 on C9 equatorial; C14 on C13 equatorial | 0.000 |
| 2 | C5 on C4 axial; C9 on C4 equatorial; N12 on C13 equatorial; C3 on C4 axial; C13 on C4 equatorial; S10 on C9 axial; C3 on C4 equatorial; C5 on C4 axial; S8 on C9 equatorial; C14 on C13 equatorial | 0.082 |

**C1CC[C@]23CCCS[C@H]2SCN[C@@H]3C1**

| conformer | shape | relative energy (eV) |
| --- | --- | --- |
| 1 | differs in other angles | 0.000 |
| 2 | differs in other angles | 0.064 |
| 3 | differs in other angles | 0.098 |
| 4 | differs in other angles | 0.164 |

**C1CC[C@]23CCCS[C@@H]2SCN[C@H]3C1**

| conformer | shape | relative energy (eV) |
| --- | --- | --- |
| 1 | differs in other angles | 0.000 |
| 2 | differs in other angles | 0.138 |
| 3 | differs in other angles | 0.290 |